**Enthalpies of isomers (computed, gas phase, 298.15 K)**

C10H8N2O (±0.02 eV):

isomer	relative enthalpy (eV)
NC(=O)c1ccc2ccccc2n1	0.000
CC(=O)c1ccc2cnncc2c1	1.835
N#Cc1ccc([C@@H]2CC(=O)N2)cc1	1.453

C9H10O2 (±0.009 eV):

isomer	relative enthalpy (eV)
CO/C=C\Oc1ccccc1	0.018
CO/C=C/Oc1ccccc1	0.000

C14H13NO2 (±0.012 eV):

isomer	relative enthalpy (eV)
N#Cc1ccc([C@@H]2C=CCC[C@H]2C(=O)O)cc1	0.000
N#Cc1ccc([C@@H]2C=CCC[C@@H]2C(=O)O)cc1	0.060

C11H16O2 (±0.01 eV):

isomer	relative enthalpy (eV)
O=C(/C=C\[C@@H](O)C1CC1)C1CCC1	0.025
O=C(/C=C/[C@@H](O)C1CC1)C1CCC1	0.000